A relaxed molecule, computed positions (Å). Atoms in no particular order

atom	x (Å)	y (Å)	z (Å)
C1	-1.994	-1.349	2.583
C2	-0.590	-0.055	1.145
O3	0.666	3.207	-1.315
N4	0.792	1.265	-0.163
C5	-1.458	-0.237	0.081
H6	-0.428	3.955	0.547
S7	2.004	1.149	-2.623
O8	0.599	0.664	1.062
H9	-1.243	0.187	-0.888
H10	3.121	-2.236	-2.060
C11	-0.841	-0.601	2.396
C12	0.438	2.573	-0.311
C13	-2.611	-0.989	0.288
C14	1.548	0.526	-1.081
H15	-3.294	-1.139	-0.535
H16	-2.199	-1.777	3.554
C17	2.781	-0.332	-3.013
H18	-3.781	-2.130	1.679
C19	1.975	-0.758	-0.883
H20	1.784	-1.313	0.020
C21	2.692	-1.248	-2.009
H22	3.268	-0.435	-3.968
H23	-0.138	-0.430	3.199
O24	-0.205	3.043	0.767
C25	-2.885	-1.547	1.530

Bonds of each atom but hydrogen, with their lengths:
C1: C11 1.387, H16 1.081, C25 1.394
C2: C5 1.385, O8 1.392, C11 1.388
O3: C12 1.209
N4: O8 1.378, C12 1.363, C14 1.400
C5: C2 1.385, H9 1.079, C13 1.392
S7: C14 1.724, C17 1.717
O8: C2 1.392, N4 1.378
C11: C1 1.387, C2 1.388, H23 1.081
C12: O3 1.209, N4 1.363, O24 1.340
C13: C5 1.392, H15 1.080, C25 1.389
C14: N4 1.400, S7 1.724, C19 1.368
C17: S7 1.717, C21 1.362, H22 1.077
C19: C14 1.368, H20 1.077, C21 1.422
C21: H10 1.078, C17 1.362, C19 1.422
O24: H6 0.964, C12 1.340
C25: C1 1.394, C13 1.389, H18 1.079

Double bond: O3=C12
Aromatic bonds: C1:C11, C1:C25, C2:C5, C2:C11, C5:C13, S7:C14, S7:C17, C13:C25, C14:C19, C17:C21, C19:C21

SMILES: O=C(O)N(Oc1ccccc1)c1cccs1

Atoms in the order of the SMILES: O3, C12, O24, N4, O8, C2, C11, C1, C25, C13, C5, C14, C19, C21, C17, S7